Reaction enthalpies from bond strengths (calculated, isolated molecules, 298.15 K, bond dissociation enthalpies in kcal/mol, ±0.6 kcal/mol)

CN(C)CC=CCC=O + Cl -> CN(C)CC=CCl + CC=O; broken C-C in CN(C)CC=CCC=O 94.1, Cl-H in Cl 103.0; formed C-Cl in CN(C)CC=CCl 95.3, C-H in CC=O 95.3; ΔH 197.1 - 190.6 = 6.5 kcal/mol

C=CCOC(=O)NCCc1ccccc1 + [H][H] -> O=C(O)NCCc1ccccc1 + C=CC; broken O-C in C=CCOC(=O)NCCc1ccccc1 73.7, H-H in [H][H] 104.1; formed O-H in O=C(O)NCCc1ccccc1 110.0, C-H in C=CC 87.4; ΔH 177.8 - 197.4 = -19.6 kcal/mol

COC(=O)c1cc(C(C)=O)no1 + BrBr -> COC(=O)c1cc(Br)no1 + CC(=O)Br; broken C-C in COC(=O)c1cc(C(C)=O)no1 101.9, Br-Br in BrBr 46.0; formed C-Br in COC(=O)c1cc(Br)no1 83.2, C-Br in CC(=O)Br 69.3; ΔH 147.9 - 152.5 = -4.6 kcal/mol

CC(=O)NN1CCC(C2CC2)C1 + F -> CC(=O)NF + C1CC(C2CC2)CN1; broken N-N in CC(=O)NN1CCC(C2CC2)C1 69.0, F-H in F 136.3; formed N-F in CC(=O)NF 71.9, N-H in C1CC(C2CC2)CN1 91.3; ΔH 205.3 - 163.2 = 42.1 kcal/mol